## Bonds broken and formed (calculated, isolated molecules, 298.15 K, bond dissociation enthalpies in kcal/mol, ±0.6 kcal/mol)

CCc1cccc(C=CC[N+](=O)[O-])c1 + water (O) -> CC(O)c1cccc(C=CC[N+](=O)[O-])c1 + hydrogen ([H][H]); broken C-H in CCc1cccc(C=CC[N+](=O)[O-])c1 87.4, O-H in water (O) 118.6; formed C-O in CC(O)c1cccc(C=CC[N+](=O)[O-])c1 83.5, H-H in hydrogen ([H][H]) 104.1; ΔH 206.0 - 187.6 = 18.4 kcal/mol

CON1CCOC(c2ccccc2)C1 + chloromethane (CCl) -> methane (C) + CON1CC(Cl)OC(c2ccccc2)C1; broken H-C in CON1CCOC(c2ccccc2)C1 97.3, C-Cl in chloromethane (CCl) 83.6; formed H-C in methane (C) 104.7, C-Cl in CON1CC(Cl)OC(c2ccccc2)C1 82.4; ΔH 180.9 - 187.1 = -6.2 kcal/mol